# Conformers, calculated (gas phase, atoms numbered as in the SMILES, hydrogens last, from a machine-learned potential, ±0.4 kJ/mol)

## COC(=O)c1c[nH]c(N)n1

conformer	shape	energy above the lowest (kJ/mol)
1	C1-O2-C3-O4 0°; O2-C3-C5-C6 -178°; N7-C8-N9-H16 -180°	0.00
2	C1-O2-C3-O4 0°; O2-C3-C5-C6 -1°; N7-C8-N9-H16 180°	2.49
3	C1-O2-C3-O4 168°; O2-C3-C5-C6 165°; N7-C8-N9-H16 54°	29.63

## COC(=O)c1c[nH]c(S)n1

conformer	shape	energy above the lowest (kJ/mol)
1	C1-O2-C3-O4 0°; O2-C3-C5-C6 179°; N7-C8-S9-H16 -179°	0.00
2	C1-O2-C3-O4 0°; O2-C3-C5-C6 0°; N7-C8-S9-H16 -179°	2.74
3	C1-O2-C3-O4 0°; O2-C3-C5-C6 -179°; N7-C8-S9-H16 0°	6.55
4	C1-O2-C3-O4 0°; O2-C3-C5-C6 0°; N7-C8-S9-H16 1°	9.90

## COC(=O)c1c[nH]c(SC)n1

conformer	shape	energy above the lowest (kJ/mol)
1	C1-O2-C3-O4 0°; O2-C3-C5-C6 180°; N7-C8-S9-C10 180°	0.00
2	C1-O2-C3-O4 0°; O2-C3-C5-C6 0°; N7-C8-S9-C10 180°	2.15

## COC(=O)c1nc(Br)c[nH]1

conformer	shape	energy above the lowest (kJ/mol)
1	C1-O2-C3-O4 0°; O2-C3-C5-N6 0°	0.00
2	C1-O2-C3-O4 0°; O2-C3-C5-N6 -179°	8.75
3	C1-O2-C3-O4 180°; O2-C3-C5-N6 0°	21.60

## COC(=O)c1nc(C#N)c[nH]1

conformer	shape	energy above the lowest (kJ/mol)
1	C1-O2-C3-O4 0°; O2-C3-C5-N6 0°	0.00
2	C1-O2-C3-O4 0°; O2-C3-C5-N6 -180°	9.27
3	C1-O2-C3-O4 -180°; O2-C3-C5-N6 0°	22.37

## COC(=O)c1nc(C(C)(C)C)c[nH]1

conformer	shape	energy above the lowest (kJ/mol)
1	C1-O2-C3-O4 0°; O2-C3-C5-N6 -1°; N6-C7-C8-C9 60°	0.00
2	C1-O2-C3-O4 0°; O2-C3-C5-N6 180°; N6-C7-C8-C9 -180°	7.80